Conformers (calculated, gas phase, atoms numbered as in the SMILES, hydrogens last, machine-learned potential, ±0.4 kJ/mol):

CS[C@H](O)[C@H](O)CCF

conformer: shape, energy above the lowest (kJ/mol)
- 1: C1-S2-C3-O4 -49°; S2-C3-O4-H14 -81°; S2-C3-C5-O6 69°; C3-C5-O6-H16 -60°; C3-C5-C7-C8 -170°; hydrogen bond O4-H···O6 2.21 Å, 0.0
- 2: C1-S2-C3-O4 -67°; S2-C3-O4-H14 -56°; S2-C3-C5-O6 178°; C3-C5-O6-H16 -32°; C3-C5-C7-C8 72°; hydrogen bond O6-H···O4 2.15 Å, 0.1
- 3: C1-S2-C3-O4 -73°; S2-C3-O4-H14 -48°; S2-C3-C5-O6 -63°; C3-C5-O6-H16 53°; C3-C5-C7-C8 -174°, 2.4
- 4: C1-S2-C3-O4 -64°; S2-C3-O4-H14 -73°; S2-C3-C5-O6 69°; C3-C5-O6-H16 -176°; C3-C5-C7-C8 -163°, 3.4
- 5: C1-S2-C3-O4 62°; S2-C3-O4-H14 47°; S2-C3-C5-O6 73°; C3-C5-O6-H16 52°; C3-C5-C7-C8 -55°, 5.8

CO/C(CN(C)C)=N/C[Si](C)(C)C

- 1: C1-O2-C3-C4 -180°; O2-C3-C4-N5 -109°; C3-C4-N5-C6 -173°; C3-N8-C9-Si10 -120°; N8-C9-Si10-C11 58°, 0.0
- 2: C1-O2-C3-C4 180°; O2-C3-C4-N5 112°; C3-C4-N5-C6 175°; C3-N8-C9-Si10 -103°; N8-C9-Si10-C11 62°, 2.6
- 3: C1-O2-C3-C4 180°; O2-C3-C4-N5 110°; C3-C4-N5-C6 165°; C3-N8-C9-Si10 106°; N8-C9-Si10-C11 -134°, 4.1
- 4: C1-O2-C3-C4 -178°; O2-C3-C4-N5 74°; C3-C4-N5-C6 68°; C3-N8-C9-Si10 -102°; N8-C9-Si10-C11 179°, 8.6